**Electron affinities of radicals, computed (gas phase, 298.15 K, ±0.5 kcal/mol)**

| radical | anion | electron affinity (kcal/mol) |
| --- | --- | --- |
| OC1CCCC[N]C1 | OC1CCCC[N-]C1 | 29.1 |
| N#C[CH]C1CC1C(F)F | N#C[CH-]C1CC1C(F)F | 39.2 |
| CN([CH]C(N)=O)C(=O)Cc1ccccc1 | CN([CH-]C(N)=O)C(=O)Cc1ccccc1 | 45.2 |
| [O]C1CCCCNC1 | [O-]C1CCCCNC1 | 48.1 |
| CN(CC(N)=O)C(=O)[CH]c1ccccc1 | CN(CC(N)=O)C(=O)[CH-]c1ccccc1 | 51.9 |
| CN(CC([NH])=O)C(=O)Cc1ccccc1 | CN(CC([NH-])=O)C(=O)Cc1ccccc1 | 77.0 |